Geometry and vibrations (computed, gas phase, Å, at the energy minimum)

O=S(=O)([C@@H]1CCCN1)[C@@]12CCCC[C@H]1CCC2, C13H23NO2S

40
O=S(=O)([C@@H]1CCCN1)[C@@]12CCCC[C@H]1CCC2 C13H23NO2S
S 0.193 0.919 -0.109
H 1.839 2.887 -1.613
H -0.502 2.884 -1.872
H -0.566 -1.651 -1.249
C -0.495 -1.749 -0.165
C -2.286 0.041 0.509
H -1.324 -1.495 2.264
H 0.345 -3.210 2.123
H -3.430 0.482 2.310
C 2.071 1.210 -2.974
C -0.824 -0.439 0.557
H -2.521 0.639 -0.370
H 1.664 -1.676 -0.147
H 1.495 -0.384 2.257
H 0.587 -0.272 -3.587
O 1.596 0.683 0.138
H 1.412 -0.689 -2.085
H 0.992 -3.297 -0.227
C -0.640 -0.653 2.073
C -0.095 0.888 -1.933
H -1.276 -2.456 0.132
C 1.008 0.133 -2.668
H 2.042 -2.789 1.983
H -0.608 1.417 2.702
H 0.754 -1.301 3.566
H -1.092 0.471 -2.068
H -2.629 1.890 1.624
H 1.569 3.325 -3.307
H -2.916 -0.850 0.473
H 2.978 1.035 -2.403
C 1.034 -2.443 1.754
H 2.325 1.204 -4.031
C 0.872 -2.317 0.238
C -2.518 0.829 1.826
C 1.426 2.543 -2.565
H -1.556 0.367 3.755
C 0.739 -1.132 2.488
O -0.372 2.171 0.340
C -1.284 0.564 2.719
N -0.005 2.222 -2.456

Frequencies (harmonic, cm-1): 46, 55, 74, 109, 142, 150, 172, 200, 213, 232, 258, 278, 298, 319, 349, 366, 395, 426, 443, 486, 492, 538, 592, 599, 652, 665, 676, 760, 764, 779, 798, 843, 856, 880, 885, 916, 923, 926, 931, 938, 955, 958, 991, 1027, 1035, 1078, 1088, 1091, 1094, 1100, 1115, 1136, 1141, 1159, 1164, 1181, 1213, 1224, 1226, 1237, 1240, 1255, 1279, 1285, 1288, 1299, 1305, 1311, 1313, 1327, 1333, 1338, 1339, 1356, 1370, 1375, 1382, 1384, 1397, 1417, 1466, 1484, 1485, 1491, 1492, 1495, 1500, 1506, 1509, 1518, 1539, 2946, 3013, 3021, 3030, 3046, 3047, 3049, 3064, 3073, 3073, 3077, 3079, 3084, 3090, 3102, 3104, 3108, 3114, 3116, 3131, 3136, 3148, 3531
Zero-point energy: 938.4 kJ/mol
Entropy at 298.15 K (vibrations below 60 cm^-1 counted as 60): 519.2 J/(mol K)
Rotational constants (GHz): 0.744, 0.386, 0.317

O=S(=O)([C@@H]1CCCN1)[C@]12CCCC[C@@H]1CCC2, C13H23NO2S

40
O=S(=O)([C@@H]1CCCN1)[C@]12CCCC[C@@H]1CCC2 C13H23NO2S
H -1.126 -2.550 0.932
H 0.521 0.306 2.179
C -0.102 -1.978 -2.283
C -1.917 -0.056 -2.062
H -1.252 0.618 -2.595
C -0.205 -2.005 0.703
H -0.494 2.407 2.587
C 2.502 2.764 1.313
H -0.513 -2.259 -3.254
H 2.541 2.833 0.221
H -2.680 -0.402 -2.757
O 1.952 -0.243 -0.462
C -1.148 -1.235 -1.475
C 0.883 1.101 1.529
H -1.697 0.679 1.224
H -3.610 0.543 -0.795
N 2.271 1.394 1.782
H 1.053 4.400 1.311
C 0.752 -2.922 -0.072
C 0.147 2.440 1.709
H -1.907 -1.983 -1.200
H 2.877 0.716 1.335
H 0.769 -1.346 -2.465
H -2.299 1.709 -0.843
S 0.707 0.439 -0.192
H 3.434 3.146 1.724
C 0.291 -3.233 -1.498
C 1.272 3.483 1.852
C -0.649 -0.771 -0.094
H -2.566 -0.787 0.823
H -0.580 -3.895 -1.462
C -1.895 -0.026 0.418
H 0.240 -1.736 1.662
H 1.427 3.726 2.902
H 0.854 -3.855 0.486
C -2.527 0.647 -0.825
O 0.329 1.517 -1.072
H -0.471 2.654 0.840
H 1.735 -2.460 -0.109
H 1.079 -3.779 -2.018

Frequencies (harmonic, cm-1): 33, 38, 65, 111, 137, 163, 200, 204, 231, 234, 268, 283, 288, 328, 342, 360, 404, 418, 456, 482, 502, 542, 588, 602, 638, 650, 672, 705, 778, 789, 836, 840, 856, 877, 885, 914, 922, 928, 932, 935, 951, 956, 997, 1027, 1038, 1078, 1080, 1088, 1095, 1105, 1115, 1136, 1138, 1159, 1163, 1182, 1210, 1221, 1226, 1230, 1242, 1249, 1274, 1285, 1291, 1298, 1305, 1316, 1323, 1332, 1339, 1340, 1347, 1353, 1370, 1374, 1378, 1384, 1399, 1414, 1465, 1484, 1488, 1492, 1494, 1496, 1501, 1507, 1510, 1518, 1533, 2954, 3011, 3014, 3018, 3044, 3048, 3053, 3066, 3068, 3072, 3076, 3078, 3080, 3090, 3094, 3106, 3109, 3121, 3122, 3132, 3137, 3139, 3527
Zero-point energy: 938.4 kJ/mol
Entropy at 298.15 K (vibrations below 60 cm^-1 counted as 60): 517.9 J/(mol K)
Rotational constants (GHz): 0.793, 0.360, 0.306

O=S(=O)([C@@H]1CCCN1)[C@]12CCCC[C@H]1CCC2, C13H23NO2S

40
O=S(=O)([C@@H]1CCCN1)[C@]12CCCC[C@H]1CCC2 C13H23NO2S
H 2.617 -1.566 -1.306
C -0.117 2.795 -1.454
H 4.299 -2.698 0.200
H 0.399 2.745 0.695
C -3.222 -0.087 -0.234
O 1.763 0.722 1.468
H 0.320 -1.850 -0.353
C -1.205 0.251 1.205
H -1.022 -0.825 1.261
H 2.879 -3.637 1.860
H 0.522 1.182 -2.760
S 1.281 0.262 0.188
C -2.713 0.450 1.095
H -3.011 -1.159 -0.301
O 2.024 0.629 -0.994
H 0.913 3.114 -1.589
H 0.653 -3.025 1.679
C 2.788 -2.556 1.784
H 0.993 -1.427 2.345
H -4.303 0.030 -0.306
C 3.479 -2.057 0.516
H -0.759 3.632 -1.727
H -0.815 0.685 2.126
H -1.095 1.767 -3.137
H -1.321 2.755 0.365
H -2.792 1.711 -1.313
C 1.230 -1.588 0.185
N 2.399 -2.103 -0.476
C 1.306 -2.158 1.606
C -0.433 0.841 0.016
H -0.760 -0.514 -1.680
C -1.011 0.506 -1.377
C -0.401 1.549 -2.325
H -2.908 0.301 -2.343
H -3.197 -0.055 1.932
H -2.966 1.509 1.178
H 3.221 -2.113 2.677
C -2.539 0.647 -1.376
C -0.362 2.379 0.008
H 3.862 -1.042 0.660

Frequencies (harmonic, cm-1): 22, 42, 52, 86, 94, 143, 176, 184, 207, 244, 269, 273, 284, 322, 334, 357, 386, 422, 443, 486, 505, 570, 583, 614, 653, 700, 720, 736, 772, 802, 810, 822, 856, 888, 893, 909, 920, 924, 925, 941, 953, 969, 995, 1010, 1032, 1059, 1071, 1088, 1091, 1101, 1103, 1131, 1145, 1154, 1164, 1179, 1214, 1219, 1232, 1245, 1251, 1259, 1262, 1274, 1287, 1299, 1302, 1313, 1319, 1327, 1335, 1340, 1341, 1350, 1369, 1373, 1380, 1386, 1392, 1397, 1466, 1486, 1489, 1490, 1492, 1495, 1502, 1508, 1512, 1520, 1536, 3012, 3017, 3019, 3033, 3036, 3038, 3059, 3062, 3074, 3074, 3075, 3080, 3081, 3085, 3090, 3094, 3106, 3108, 3123, 3128, 3143, 3147, 3528
Zero-point energy: 937.8 kJ/mol
Entropy at 298.15 K (vibrations below 60 cm^-1 counted as 60): 527.5 J/(mol K)
Rotational constants (GHz): 0.774, 0.343, 0.298

O=S(=O)([C@@H]1CCCNC1)[C@@H]1CCc2cnncc21, C12H17N3O2S

35
O=S(=O)([C@@H]1CCCNC1)[C@@H]1CCc2cnncc21 C12H17N3O2S
C 2.135 3.693 0.403
C 0.441 1.934 0.968
H 1.360 4.384 0.036
N -3.837 -2.696 -1.444
H 1.950 1.493 -2.112
C 0.956 1.142 -0.230
H 0.283 -4.119 0.658
H 1.152 3.466 2.306
H -2.347 -5.254 -0.090
H 1.012 -2.006 -0.119
H -0.407 2.539 0.642
C -1.884 -1.928 -0.313
C -2.489 -4.211 -0.342
H 0.804 -1.544 1.575
O 0.275 -0.554 -2.093
C 0.290 -1.920 0.693
H 3.118 3.365 -1.356
N 2.634 2.822 -0.655
C 1.554 2.075 -1.284
H 2.963 4.289 0.783
S -0.328 0.187 -1.021
H -1.262 -0.379 1.045
C -0.373 -3.294 0.927
H 1.721 0.421 0.069
O -1.449 1.045 -1.288
N -3.567 -3.949 -1.080
H -3.307 -0.716 -1.416
C 1.549 2.834 1.511
C -3.027 -1.703 -1.075
H 0.755 2.726 -1.667
H -0.657 -3.425 1.973
C -1.605 -3.221 0.071
H 0.085 1.265 1.753
H 2.347 2.222 1.937
C -0.845 -0.981 0.235

Frequencies (harmonic, cm-1): 30, 38, 53, 76, 122, 133, 164, 200, 219, 241, 243, 262, 310, 339, 383, 401, 423, 441, 460, 485, 506, 531, 543, 599, 633, 661, 753, 774, 783, 799, 832, 860, 888, 890, 900, 919, 919, 956, 960, 972, 977, 1005, 1030, 1034, 1057, 1074, 1114, 1155, 1158, 1160, 1165, 1173, 1177, 1186, 1216, 1223, 1238, 1253, 1265, 1295, 1301, 1303, 1314, 1318, 1340, 1350, 1362, 1369, 1372, 1384, 1389, 1430, 1484, 1486, 1489, 1494, 1498, 1504, 1508, 1520, 1606, 1621, 2947, 2968, 3039, 3045, 3049, 3064, 3066, 3071, 3089, 3094, 3101, 3108, 3117, 3127, 3184, 3211, 3544
Zero-point energy: 765.2 kJ/mol
Entropy at 298.15 K (vibrations below 60 cm^-1 counted as 60): 525.4 J/(mol K)
Rotational constants (GHz): 1.054, 0.211, 0.197

O=S(=O)([C@@H]1CCCNC1)[C@@H]1NCC[C@@H](S)N1, C9H19N3O2S2

35
O=S(=O)([C@@H]1CCCNC1)[C@@H]1NCC[C@@H](S)N1 C9H19N3O2S2
H 2.080 -0.588 -2.302
N -0.647 1.057 -3.229
O 2.312 0.760 0.080
H 1.381 -0.580 3.260
H 0.901 1.726 -2.015
H -0.648 -1.043 4.557
H -0.759 -1.533 2.156
C -0.656 -0.216 3.847
C 0.249 -0.179 -1.261
H -1.243 0.602 4.273
C 0.134 0.206 -4.121
C 0.420 -1.175 -3.543
S -3.012 -1.102 2.849
H -0.069 1.927 0.778
H 1.253 -2.033 -1.729
H -0.707 1.775 -1.290
H -3.268 -1.564 1.620
H 1.079 0.720 -4.316
H -1.926 1.090 1.732
C 0.763 0.262 3.582
C 1.099 -1.055 -2.183
C 0.052 1.013 1.359
N 0.715 1.342 2.592
C -1.287 -0.661 2.535
O 1.241 -1.339 0.864
H 1.193 0.675 4.493
H -0.687 -0.681 -1.005
H 1.053 -1.747 -4.224
N -1.236 0.383 1.504
H -1.582 0.678 -3.134
H 1.637 1.715 2.399
H -0.520 -1.724 -3.438
H -0.395 0.131 -5.070
C -0.040 1.180 -1.912
S 1.120 -0.022 0.291

Frequencies (harmonic, cm-1): 21, 36, 74, 101, 114, 134, 197, 219, 222, 236, 239, 252, 262, 297, 321, 336, 364, 407, 447, 464, 467, 495, 517, 535, 591, 677, 713, 751, 766, 796, 805, 838, 853, 864, 872, 897, 924, 929, 941, 978, 992, 1013, 1032, 1057, 1094, 1110, 1126, 1139, 1146, 1166, 1173, 1178, 1187, 1231, 1232, 1260, 1264, 1274, 1303, 1317, 1320, 1346, 1352, 1356, 1360, 1370, 1385, 1389, 1394, 1402, 1423, 1473, 1484, 1487, 1492, 1494, 1499, 1503, 1510, 1522, 2704, 3023, 3028, 3032, 3039, 3041, 3044, 3068, 3081, 3083, 3097, 3098, 3101, 3105, 3109, 3114, 3506, 3509, 3533
Zero-point energy: 784.3 kJ/mol
Entropy at 298.15 K (vibrations below 60 cm^-1 counted as 60): 528.2 J/(mol K)
Rotational constants (GHz): 0.736, 0.269, 0.231

O=S(=O)([C@@H]1CCCNC1)[C@@H]1NCC[C@H](S)N1, C9H19N3O2S2

35
O=S(=O)([C@@H]1CCCNC1)[C@@H]1NCC[C@H](S)N1 C9H19N3O2S2
C -0.045 1.201 0.347
C -0.260 3.561 0.519
S 0.857 -0.090 -0.541
H 0.390 2.515 -1.136
H -0.361 -1.423 0.867
H -2.009 -2.403 -0.600
H 0.214 -3.630 0.120
C -0.355 -3.216 -2.567
H 0.129 4.505 0.142
H -0.656 -1.236 -2.891
N -1.148 -1.998 -2.440
H 1.147 0.993 1.946
O 0.759 0.256 -1.938
H 1.701 -2.691 0.170
H -1.113 1.050 0.124
C 0.980 -3.150 -1.830
O 2.149 -0.225 0.067
C 0.758 -2.812 -0.360
H 1.002 2.397 4.319
H 1.503 -4.104 -1.912
S -0.229 1.872 4.293
C -0.103 -1.558 -0.187
H -1.566 1.976 2.387
H -0.949 -4.043 -2.167
H -1.338 3.529 0.296
C -1.372 -1.638 -1.053
H -0.632 4.236 2.538
H -1.929 -0.702 -1.020
C -0.059 3.465 2.025
H 0.999 3.612 2.253
N 0.147 1.003 1.761
H -0.201 -3.413 -3.627
H 1.614 -2.392 -2.295
C -0.485 2.085 2.517
N 0.460 2.468 -0.127

Frequencies (harmonic, cm-1): 34, 42, 72, 99, 120, 150, 178, 185, 214, 240, 254, 269, 285, 303, 341, 363, 378, 389, 453, 474, 488, 502, 505, 569, 582, 686, 733, 748, 792, 809, 834, 837, 865, 881, 896, 898, 907, 942, 958, 961, 1007, 1027, 1031, 1064, 1091, 1117, 1126, 1136, 1144, 1150, 1174, 1188, 1200, 1218, 1232, 1239, 1261, 1294, 1307, 1312, 1331, 1334, 1351, 1356, 1360, 1361, 1375, 1388, 1394, 1400, 1403, 1473, 1478, 1480, 1488, 1492, 1494, 1503, 1512, 1523, 2694, 2946, 2950, 3018, 3027, 3031, 3032, 3039, 3046, 3056, 3087, 3088, 3096, 3102, 3109, 3110, 3477, 3521, 3527
Zero-point energy: 783.6 kJ/mol
Entropy at 298.15 K (vibrations below 60 cm^-1 counted as 60): 525.7 J/(mol K)
Rotational constants (GHz): 0.896, 0.238, 0.220